Bonds broken and formed, calculated (gas phase, 298.15 K, bond dissociation enthalpies in kJ/mol, ±2 kJ/mol)

CSCC=CC(=O)CCl + Br (hydrogen bromide) → CSCBr + C=CC(=O)CCl; broken C-C in CSCC=CC(=O)CCl 399, Br-H in Br (hydrogen bromide) 365; formed C-Br in CSCBr 262, C-H in C=CC(=O)CCl 465; ΔH 764 - 727 = 37 kJ/mol